**Torsional profiles, computed (gas phase, the rest relaxed at each angle, atoms numbered as in the SMILES, hydrogens last, from a machine-learned potential, ±0.4 kJ/mol)**

CC(=O)c1ncccn1

C1-C2-C4-N5 angle (degrees)  torsional energy (kJ/mol)
-150                         1
-120                         6
-90                          9
-60                          6
-30                          1
0                            0
30                           1
60                           6
90                           9
120                          6
150                          1
180                          0

CC(=O)/C=C/C1CC1

C1-C2-C4-C5 angle (degrees)  torsional energy (kJ/mol)
-150                         5
-120                         16
-90                          26
-60                          16
-30                          5
0                            0
30                           5
60                           16
90                           26
120                          16
150                          5
180                          2

C/N=C(/C)S(C)(=O)=O

N2-C3-S5-C6 angle (degrees)  torsional energy (kJ/mol)
-150                         4
-120                         5
-90                          2
-60                          0
-30                          10
0                            16
30                           10
60                           0
90                           2
120                          5
150                          4
180                          4